Relaxed molecules, calculated positions (Å). Atoms in the order of the SMILES, hydrogens last

atom x y z
C1 -1.583 0.924 -1.355
S2 -1.346 0.934 0.435
C3 -0.610 -0.694 0.701
C4 0.917 -0.721 0.632
N5 1.468 0.168 1.638
C6 1.390 -0.421 -0.740
N7 1.782 -0.172 -1.800
H8 -2.132 1.833 -1.589
H9 -0.639 0.924 -1.891
H10 -2.184 0.066 -1.646
H11 -1.043 -1.400 -0.006
H12 -0.889 -0.992 1.709
H13 1.243 -1.737 0.858
H14 1.148 1.112 1.456
H15 2.479 0.174 1.599

Bonds of each atom but hydrogen, with their lengths:
C1: S2 1.806, H8 1.087, H9 1.086, H10 1.087
S2: C1 1.806, C3 1.806
C3: S2 1.806, C4 1.529, H11 1.089, H12 1.088
C4: C3 1.529, N5 1.451, C6 1.482, H13 1.091
N5: C4 1.451, H14 1.013, H15 1.012
C6: C4 1.482, N7 1.157
N7: C6 1.157

Triple bond: C6#N7

C4 [C@H]: H13, N5, C6 anticlockwise seen from C3

SMILES: CSC[C@H](N)C#N

atom x y z
C1 -3.736 1.987 -1.568
C2 -2.427 1.469 -1.041
C3 -1.285 2.264 -1.040
C4 -0.070 1.773 -0.572
C5 0.042 0.474 -0.086
C6 1.358 -0.060 0.412
C7 1.318 -0.642 1.855
C8 1.893 -2.064 1.762
C9 2.737 -2.049 0.498
Cl10 4.312 -1.235 0.822
C11 1.908 -1.210 -0.456
C12 -1.107 -0.322 -0.083
C13 -2.318 0.167 -0.551
H14 -4.573 1.594 -0.993
H15 -3.773 3.074 -1.526
H16 -3.882 1.689 -2.607
H17 -1.345 3.282 -1.406
H18 0.804 2.412 -0.579
H19 2.080 0.755 0.389
H20 0.306 -0.645 2.256
H21 1.928 -0.028 2.514
H22 2.456 -2.367 2.641
H23 1.091 -2.790 1.607
H24 2.993 -3.033 0.119
H25 2.465 -0.860 -1.322
H26 1.082 -1.831 -0.812
H27 -1.058 -1.336 0.298
H28 -3.195 -0.469 -0.532

Bonds of each atom but hydrogen, with their lengths:
C1: C2 1.503, H14 1.089, H15 1.088, H16 1.091
C2: C1 1.503, C3 1.391, C13 1.395
C3: C2 1.391, C4 1.392, H17 1.083
C4: C3 1.392, C5 1.391, H18 1.083
C5: C4 1.391, C6 1.505, C12 1.398
C6: C5 1.505, C7 1.556, C11 1.542, H19 1.089
C7: C6 1.556, C8 1.537, H20 1.089, H21 1.088
C8: C7 1.537, C9 1.520, H22 1.087, H23 1.093
C9: C8 1.520, Cl10 1.802, C11 1.517, H24 1.085
Cl10: C9 1.802
C11: C6 1.542, C9 1.517, H25 1.088, H26 1.093
C12: C5 1.398, C13 1.387, H27 1.084
C13: C2 1.395, C12 1.387, H28 1.084

Aromatic bonds: C2:C3, C2:C13, C3:C4, C4:C5, C5:C12, C12:C13

C9 [C@H]: H24, Cl10, C11 anticlockwise seen from C8

SMILES: Cc1ccc([C@H]2CC[C@H](Cl)C2)cc1

atom x y z
C1 -0.413 -2.571 0.121
O2 0.988 -2.790 0.016
C3 1.623 -1.846 -0.744
O4 1.586 -0.592 -0.025
C5 2.209 0.424 -0.630
O6 2.848 0.314 -1.648
C7 2.048 1.704 0.107
C8 0.894 2.168 0.596
C9 -0.425 1.526 0.444
C10 -0.878 1.069 -0.793
C11 -2.131 0.478 -0.875
N12 -2.948 0.313 0.170
C13 -2.513 0.768 1.347
C14 -1.281 1.384 1.532
H15 -0.823 -3.432 0.637
H16 -0.628 -1.665 0.687
H17 -0.862 -2.491 -0.871
H18 2.656 -2.147 -0.881
H19 1.135 -1.684 -1.710
H20 2.953 2.291 0.194
H21 0.908 3.108 1.135
H22 -0.270 1.183 -1.680
H23 -2.500 0.120 -1.827
H24 -3.184 0.634 2.185
H25 -0.990 1.731 2.514

Bonds of each atom but hydrogen, with their lengths:
C1: O2 1.422, H15 1.084, H16 1.090, H17 1.092
O2: C1 1.422, C3 1.368
C3: O2 1.368, O4 1.446, H18 1.085, H19 1.094
O4: C3 1.446, C5 1.337
C5: O4 1.337, O6 1.207, C7 1.486
O6: C5 1.207
C7: C5 1.486, C8 1.336, H20 1.082
C8: C7 1.336, C9 1.475, H21 1.084
C9: C8 1.475, C10 1.394, C14 1.392
C10: C9 1.394, C11 1.388, H22 1.081
C11: C10 1.388, N12 1.337, H23 1.082
N12: C11 1.337, C13 1.335
C13: N12 1.335, C14 1.390, H24 1.082
C14: C9 1.392, C13 1.390, H25 1.081

Double bonds: C5=O6, C7=C8
Aromatic bonds: C9:C10, C9:C14, C10:C11, C11:N12, N12:C13, C13:C14

C7=C8 Z: C5 and C9 on the same side

SMILES: COCOC(=O)/C=C\c1ccncc1